# Computed proton affinities (gas phase, 298.15 K, ±0.019 eV)

## CN1CCCO1

| ion formed | atom | proton affinity (eV) |
| --- | --- | --- |
| C[NH+]1CCCO1 | N | 9.608 |
| CN1CCC[OH+]1 | O | 8.526 |

## COCN1CCCO1

| ion formed | atom | proton affinity (eV) |
| --- | --- | --- |
| COC[NH+]1CCCO1 | N | 9.630 |
| COCN1CCC[OH+]1 | O | 8.757 |

## CON1CCCO1

| ion formed | atom | proton affinity (eV) |
| --- | --- | --- |
| CO[NH+]1CCCO1 | N | 9.152 |